Conformers (calculated, isolated molecules, atoms numbered as in the SMILES, hydrogens last, machine-learned potential, ±0.004 eV):

CN(C)[C@H]1C=CCC[C@@H]1C=O

conformer: shape | relative energy (eV)
1: C1-N2-C4-C5 -48°; C8-C9-C10-O11 8° | 0.000
2: C1-N2-C4-C5 -70°; C8-C9-C10-O11 7° | 0.019
3: C1-N2-C4-C5 163°; C8-C9-C10-O11 102° | 0.022
4: C1-N2-C4-C5 -63°; C8-C9-C10-O11 -76° | 0.025
5: C1-N2-C4-C5 162°; C8-C9-C10-O11 19° | 0.037

Sc1csc(Cc2ccccc2)n1

1: H14-S1-C2-C3 178°; S4-C5-C6-C7 -79°; C5-C6-C7-C8 -71° | 0.000
2: H14-S1-C2-C3 -174°; S4-C5-C6-C7 91°; C5-C6-C7-C8 -90° | 0.011
3: H14-S1-C2-C3 -2°; S4-C5-C6-C7 83°; C5-C6-C7-C8 61° | 0.016
4: H14-S1-C2-C3 -1°; S4-C5-C6-C7 -90°; C5-C6-C7-C8 -63° | 0.017

C[C@H]1S[C@H](N)C[C@H]1[C@@H](C)[C@]1(N)CC[C@@H](F)C1

1: S3-C4-N5-H22 64°; C6-C7-C8-C9 58°; C7-C8-C10-N11 -72°; C8-C10-N11-H31 -76° | 0.000
2: S3-C4-N5-H22 67°; C6-C7-C8-C9 -177°; C7-C8-C10-N11 -169°; C8-C10-N11-H31 73° | 0.003
3: S3-C4-N5-H22 38°; C6-C7-C8-C9 -176°; C7-C8-C10-N11 -50°; C8-C10-N11-H31 -179° | 0.006
4: S3-C4-N5-H22 63°; C6-C7-C8-C9 58°; C7-C8-C10-N11 -74°; C8-C10-N11-H31 -169° | 0.036
5: S3-C4-N5-H22 -49°; C6-C7-C8-C9 -177°; C7-C8-C10-N11 -166°; C8-C10-N11-H31 -63° | 0.040

CN(C)[C@H](Cl)CCOc1ccccc1

1: C1-N2-C4-Cl5 -66°; N2-C4-C6-C7 -55°; C4-C6-C7-O8 -173°; C6-C7-O8-C9 179°; C7-O8-C9-C10 0° | 0.000
2: C1-N2-C4-Cl5 -64°; N2-C4-C6-C7 -166°; C4-C6-C7-O8 -178°; C6-C7-O8-C9 78°; C7-O8-C9-C10 5° | 0.018
3: C1-N2-C4-Cl5 -68°; N2-C4-C6-C7 -57°; C4-C6-C7-O8 -59°; C6-C7-O8-C9 -78°; C7-O8-C9-C10 176° | 0.028
4: C1-N2-C4-Cl5 -66°; N2-C4-C6-C7 -169°; C4-C6-C7-O8 60°; C6-C7-O8-C9 -165°; C7-O8-C9-C10 -127° | 0.041
5: C1-N2-C4-Cl5 -64°; N2-C4-C6-C7 -169°; C4-C6-C7-O8 176°; C6-C7-O8-C9 -78°; C7-O8-C9-C10 -4° | 0.059